Computed bond dissociation enthalpies (gas phase, 298.15 K, ±0.5 kcal/mol)

COC(=O)COCF:

| bond | radicals formed | bond dissociation enthalpy (kcal/mol) |
| --- | --- | --- |
| C-F | [CH2]OCC(=O)OC + [F] | 117.0 |
| C-H | COC(=O)CO[CH]F + [H] | 100.5 |
| C-O | C[O] + O=[C]COCF | 100.1 |
| C-H | [CH2]OC(=O)COCF + [H] | 99.8 |
| C-O | COC(=O)C[O] + [CH2]F | 95.7 |
| C-H | COC(=O)[CH]OCF + [H] | 91.3 |
| C-C | CO[C]=O + [CH2]OCF | 89.7 |
| C-O | [CH3] + [O]C(=O)COCF | 89.6 |
| C-O | [CH2]C(=O)OC + [O]CF | 77.7 |

NC(=O)C#CCC(N)=O:

| bond | radicals formed | bond dissociation enthalpy (kcal/mol) |
| --- | --- | --- |
| C-C | [C]#CC(N)=O + [CH2]C(N)=O | 122.8 |
| C-C | N[C]=O + [C]#CCC(N)=O | 119.3 |
| N-H | [NH]C(=O)CC#CC(N)=O + [H] | 115.5 |
| N-H | [NH]C(=O)C#CCC(N)=O + [H] | 113.7 |
| C-N | NC(=O)C#CC[C]=O + [NH2] | 101.9 |
| C-N | [NH2] + NC(=O)CC#C[C]=O | 98.0 |
| C-H | NC(=O)C#C[CH]C(N)=O + [H] | 86.5 |
| C-C | [CH2]C#CC(N)=O + N[C]=O | 76.6 |

CC(=O)OCC=[N+]=[N-]:

| bond | radicals formed | bond dissociation enthalpy (kcal/mol) |
| --- | --- | --- |
| C-O | C[C]=O + [N-]=[N+]=CC[O] | 100.3 |
| C-H | [CH2]C(=O)OCC=[N+]=[N-] + [H] | 98.5 |
| C-H | CC(=O)OC[C]=[N+]=[N-] + [H] | 97.6 |
| C-C | [CH3] + [N-]=[N+]=CCO[C]=O | 93.7 |
| C-C | [CH2]OC(C)=O + [CH]=[N+]=[N-] | 87.0 |
| C-H | CC(=O)O[CH]C=[N+]=[N-] + [H] | 77.2 |
| C-O | CC([O])=O + [CH2]C=[N+]=[N-] | 71.9 |

N#CC1CCC(S)CC1:

| bond | radicals formed | bond dissociation enthalpy (kcal/mol) |
| --- | --- | --- |
| C-C | [C]#N + SC1CC[CH]CC1 | 120.3 |
| C-H | N#CC1[CH]CC(S)CC1 + [H] | 100.5 |
| C-H | N#CC1C[CH]C(S)CC1 + [H] | 99.7 |
| C-H | N#CC1CC[C](S)CC1 + [H] | 93.4 |
| C-H | N#C[C]1CCC(S)CC1 + [H] | 90.9 |
| S-H | N#CC1CCC([S])CC1 + [H] | 88.1 |
| C-S | N#CC1CC[CH]CC1 + [SH] | 74.7 |

NCC1NC1Cl:

| bond | radicals formed | bond dissociation enthalpy (kcal/mol) |
| --- | --- | --- |
| C-H | NC[C]1NC1Cl + [H] | 103.1 |
| C-H | NCC1N[C]1Cl + [H] | 102.8 |
| N-H | [NH]CC1NC1Cl + [H] | 101.1 |
| N-H | NCC1[N]C1Cl + [H] | 97.4 |
| C-C | [CH2]N + ClC1[CH]N1 | 91.2 |
| C-Cl | NCC1[CH]N1 + [Cl] | 89.9 |
| C-H | N[CH]C1NC1Cl + [H] | 88.9 |
| C-N | [NH2] + [CH2]C1NC1Cl | 84.3 |

COCC(C)CN:

| bond | radicals formed | bond dissociation enthalpy (kcal/mol) |
| --- | --- | --- |
| C-H | [CH2]C(CN)COC + [H] | 101.5 |
| N-H | COCC(C)C[NH] + [H] | 98.9 |
| C-H | COC[C](C)CN + [H] | 98.2 |
| C-H | [CH2]OCC(C)CN + [H] | 96.0 |
| C-H | CO[CH]C(C)CN + [H] | 95.2 |
| C-H | COCC(C)[CH]N + [H] | 91.8 |
| C-C | COC[CH]CN + [CH3] | 90.1 |
| C-O | C[O] + [CH2]C(C)CN | 86.1 |
| C-C | [CH2]OC + C[CH]CN | 85.9 |
| C-N | [CH2]C(C)COC + [NH2] | 85.7 |
| C-O | [CH3] + CC(CN)C[O] | 82.8 |
| C-C | C[CH]COC + [CH2]N | 81.9 |

BrCc1ccccc1:

| bond | radicals formed | bond dissociation enthalpy (kcal/mol) |
| --- | --- | --- |
| C-H | BrCc1[c]cccc1 + [H] | 113.1 |
| C-H | BrCc1cc[c]cc1 + [H] | 113.0 |
| C-H | BrCc1c[c]ccc1 + [H] | 112.9 |
| C-C | [CH2]Br + [c]1ccccc1 | 102.5 |
| C-H | Br[CH]c1ccccc1 + [H] | 88.2 |
| C-Br | [Br] + [CH2]c1ccccc1 | 58.5 |

COC1CCNCN1:

| bond | radicals formed | bond dissociation enthalpy (kcal/mol) |
| --- | --- | --- |
| C-H | COC1[CH]CNCN1 + [H] | 101.7 |
| N-H | COC1CC[N]CN1 + [H] | 96.2 |
| C-H | [CH2]OC1CCNCN1 + [H] | 96.1 |
| N-H | COC1CCNC[N]1 + [H] | 96.0 |
| C-H | CO[C]1CCNCN1 + [H] | 94.3 |
| C-H | COC1CCN[CH]N1 + [H] | 93.3 |
| C-H | COC1C[CH]NCN1 + [H] | 92.2 |
| C-O | C[O] + [CH]1CCNCN1 | 84.3 |
| C-O | [CH3] + [O]C1CCNCN1 | 83.6 |